**Geometry (calculated, isolated molecules, Å, at the energy minimum)**

43
C13H25FNO2P
P 0.296 -2.585 0.980
H 0.259 -0.682 -1.804
C 1.406 1.605 -2.255
H -1.385 4.133 -1.507
H 1.487 -4.551 0.202
H 0.616 3.307 -0.445
H 0.777 1.973 -3.067
H -0.240 -2.846 -1.360
C -0.920 -2.579 2.352
H -1.437 -1.621 2.381
O 2.771 2.542 0.306
C -0.851 -2.741 -0.460
C 3.052 0.696 1.798
H 2.136 2.367 -2.000
H -0.388 -2.699 3.296
H -1.447 -3.654 -0.368
C 2.396 1.430 0.650
H -1.084 1.599 1.265
H 1.108 -0.127 0.457
H -1.094 3.382 1.225
C -1.794 -1.547 -0.568
C -1.141 2.475 0.626
C -1.358 3.047 -1.452
C 0.872 -4.324 1.073
H 2.695 -0.326 1.906
O -1.144 -0.310 -0.332
F -3.330 3.424 -0.021
H 0.040 -5.028 1.114
C -2.308 2.553 -0.359
C 0.548 1.281 -1.029
H -1.030 0.450 -2.249
C -0.166 2.565 -0.579
H -2.760 1.586 -0.568
H -1.652 -3.383 2.255
H -2.290 -1.531 -1.544
C -0.372 0.133 -1.432
H 4.127 0.697 1.636
H 2.853 1.248 2.715
H 1.934 0.714 -2.597
H -2.567 -1.618 0.197
N 1.379 0.760 0.056
H -1.481 2.637 -2.453
H 1.490 -4.453 1.960
SMILES: CC(=O)N[C@@](C)(COCCP(C)C)[C@H]1C[C@H](F)C1